**Calculated bond strengths (gas phase, 298.15 K, ±0.5 kcal/mol)**

CC(=O)NCCC(C)Br:

| bond | radicals formed | bond dissociation enthalpy (kcal/mol) |
| --- | --- | --- |
| C-Br | C[CH]CCNC(C)=O + [Br] (bromine atom) | 72.8 |
| C-C | [CH2]NC(C)=O + [CH2]C(C)Br | 82.8 |
| C-C | [CH3] (methyl radical) + CC(Br)CCN[C]=O | 88.6 |
| C-C | CC(=O)NCC[CH]Br + [CH3] (methyl radical) | 90.1 |
| C-C | [CH2]CNC(C)=O + C[CH]Br | 91.2 |
| C-H | CC(=O)N[CH]CC(C)Br + [H] (hydrogen atom) | 93.8 |
| C-N | C[C]=O (acetyl radical) + CC(Br)CC[NH] | 96.6 |
| C-H | CC(=O)NC[CH]C(C)Br + [H] (hydrogen atom) | 97.0 |
| C-N | CC([NH])=O + [CH2]CC(C)Br | 97.3 |
| C-H | C[C](Br)CCNC(C)=O + [H] (hydrogen atom) | 97.4 |
| C-H | [CH2]C(=O)NCCC(C)Br + [H] (hydrogen atom) | 99.5 |
| C-H | [CH2]C(Br)CCNC(C)=O + [H] (hydrogen atom) | 99.9 |
| N-H | CC(=O)[N]CCC(C)Br + [H] (hydrogen atom) | 108.3 |

CC(=O)NCCC(C)C:

| bond | radicals formed | bond dissociation enthalpy (kcal/mol) |
| --- | --- | --- |
| C-C | [CH2]NC(C)=O + [CH2]C(C)C | 83.5 |
| C-C | [CH3] (methyl radical) + CC(C)CCN[C]=O | 88.1 |
| C-C | C[CH]CCNC(C)=O + [CH3] (methyl radical) | 88.5 |
| C-C | [CH2]CNC(C)=O + C[CH]C (isopropyl radical) | 88.5 |
| C-H | CC(=O)N[CH]CC(C)C + [H] (hydrogen atom) | 93.2 |
| C-N | CC([NH])=O + [CH2]CC(C)C | 96.2 |
| C-N | C[C]=O (acetyl radical) + CC(C)CC[NH] | 96.7 |
| C-H | C[C](C)CCNC(C)=O + [H] (hydrogen atom) | 97.1 |
| C-H | [CH2]C(=O)NCCC(C)C + [H] (hydrogen atom) | 98.5 |
| C-H | CC(=O)NC[CH]C(C)C + [H] (hydrogen atom) | 99.5 |
| C-H | [CH2]C(C)CCNC(C)=O + [H] (hydrogen atom) | 101.6 |
| N-H | CC(=O)[N]CCC(C)C + [H] (hydrogen atom) | 106.9 |

CC(=O)NCCC(C)C1CC1:

| bond | radicals formed | bond dissociation enthalpy (kcal/mol) |
| --- | --- | --- |
| C-C | [CH2]NC(C)=O + [CH2]C(C)C1CC1 | 83.5 |
| C-C | CC(=O)NCC[CH]C1CC1 + [CH3] (methyl radical) | 86.0 |
| C-C | [CH2]CNC(C)=O + C[CH]C1CC1 | 87.2 |
| C-C | [CH3] (methyl radical) + CC(CCN[C]=O)C1CC1 | 87.9 |
| C-H | CC(=O)N[CH]CC(C)C1CC1 + [H] (hydrogen atom) | 93.0 |
| C-H | C[C](CCNC(C)=O)C1CC1 + [H] (hydrogen atom) | 95.0 |
| C-N | CC([NH])=O + [CH2]CC(C)C1CC1 | 95.8 |
| C-N | C[C]=O (acetyl radical) + CC(CC[NH])C1CC1 | 97.0 |
| C-C | C[CH]CCNC(C)=O + [CH]1CC1 | 97.5 |
| C-H | [CH2]C(=O)NCCC(C)C1CC1 + [H] (hydrogen atom) | 98.6 |
| C-H | CC(=O)NC[CH]C(C)C1CC1 + [H] (hydrogen atom) | 98.8 |
| C-H | [CH2]C(CCNC(C)=O)C1CC1 + [H] (hydrogen atom) | 101.6 |
| C-H | CC(=O)NCCC(C)[C]1CC1 + [H] (hydrogen atom) | 105.9 |
| N-H | CC(=O)[N]CCC(C)C1CC1 + [H] (hydrogen atom) | 107.2 |
| C-H | CC(=O)NCCC(C)C1[CH]C1 + [H] (hydrogen atom) | 107.6 |

CC(=O)NCCC(C)C=O:

| bond | radicals formed | bond dissociation enthalpy (kcal/mol) |
| --- | --- | --- |
| C-C | CC(=O)NCC[CH]C=O + [CH3] (methyl radical) | 79.0 |
| C-C | [CH2]CNC(C)=O + C[CH]C=O | 80.8 |
| C-C | C[CH]CCNC(C)=O + [CH]=O (formyl radical) | 83.6 |
| C-H | C[C](C=O)CCNC(C)=O + [H] (hydrogen atom) | 84.8 |
| C-C | [CH2]NC(C)=O + [CH2]C(C)C=O | 85.0 |
| C-C | [CH3] (methyl radical) + CC(C=O)CCN[C]=O | 89.2 |
| C-H | CC(=O)NCCC(C)[C]=O + [H] (hydrogen atom) | 89.5 |
| C-H | CC(=O)N[CH]CC(C)C=O + [H] (hydrogen atom) | 91.8 |
| C-N | CC([NH])=O + [CH2]CC(C)C=O | 97.6 |
| C-N | C[C]=O (acetyl radical) + CC(C=O)CC[NH] | 98.0 |
| C-H | [CH2]C(=O)NCCC(C)C=O + [H] (hydrogen atom) | 98.9 |
| C-H | CC(=O)NC[CH]C(C)C=O + [H] (hydrogen atom) | 100.1 |
| C-H | [CH2]C(C=O)CCNC(C)=O + [H] (hydrogen atom) | 101.7 |
| N-H | CC(=O)[N]CCC(C)C=O + [H] (hydrogen atom) | 107.8 |

CC(=O)NCCC(C)Cl:

| bond | radicals formed | bond dissociation enthalpy (kcal/mol) |
| --- | --- | --- |
| C-C | [CH2]NC(C)=O + [CH2]C(C)Cl | 84.5 |
| C-Cl | C[CH]CCNC(C)=O + [Cl] (chlorine atom) | 86.7 |
| C-C | [CH3] (methyl radical) + CC(Cl)CCN[C]=O | 88.5 |
| C-C | CC(=O)NCC[CH]Cl + [CH3] (methyl radical) | 89.2 |
| C-C | [CH2]CNC(C)=O + C[CH]Cl | 90.0 |
| C-H | CC(=O)N[CH]CC(C)Cl + [H] (hydrogen atom) | 93.6 |
| C-H | C[C](Cl)CCNC(C)=O + [H] (hydrogen atom) | 96.4 |
| C-N | C[C]=O (acetyl radical) + CC(Cl)CC[NH] | 96.5 |
| C-N | CC([NH])=O + [CH2]CC(C)Cl | 97.1 |
| C-H | [CH2]C(=O)NCCC(C)Cl + [H] (hydrogen atom) | 98.4 |
| C-H | CC(=O)NC[CH]C(C)Cl + [H] (hydrogen atom) | 99.4 |
| C-H | [CH2]C(Cl)CCNC(C)=O + [H] (hydrogen atom) | 101.7 |
| N-H | CC(=O)[N]CCC(C)Cl + [H] (hydrogen atom) | 107.4 |

CC(=O)NCCC(C)F:

| bond | radicals formed | bond dissociation enthalpy (kcal/mol) |
| --- | --- | --- |
| C-C | [CH2]NC(C)=O + [CH2]C(C)F | 85.5 |
| C-C | [CH3] (methyl radical) + CC(F)CCN[C]=O | 88.4 |
| C-H | CC(=O)N[CH]CC(C)F + [H] (hydrogen atom) | 92.3 |
| C-C | CC(=O)NCC[CH]F + [CH3] (methyl radical) | 92.6 |
| C-C | [CH2]CNC(C)=O + C[CH]F | 92.8 |
| C-N | C[C]=O (acetyl radical) + CC(F)CC[NH] | 96.3 |
| C-N | CC([NH])=O + [CH2]CC(C)F | 96.7 |
| C-H | C[C](F)CCNC(C)=O + [H] (hydrogen atom) | 98.2 |
| C-H | [CH2]C(=O)NCCC(C)F + [H] (hydrogen atom) | 98.9 |
| C-H | CC(=O)NC[CH]C(C)F + [H] (hydrogen atom) | 101.2 |
| C-H | [CH2]C(F)CCNC(C)=O + [H] (hydrogen atom) | 103.1 |
| N-H | CC(=O)[N]CCC(C)F + [H] (hydrogen atom) | 107.3 |
| C-F | C[CH]CCNC(C)=O + [F] (fluorine atom) | 116.1 |

CC(=O)NCCC(C)N:

| bond | radicals formed | bond dissociation enthalpy (kcal/mol) |
| --- | --- | --- |
| C-C | CC(=O)NCC[CH]N + [CH3] (methyl radical) | 84.3 |
| C-C | [CH2]CNC(C)=O + C[CH]N | 85.7 |
| C-C | [CH2]NC(C)=O + [CH2]C(C)N | 86.2 |
| C-N | C[CH]CCNC(C)=O + [NH2] (amino radical) | 88.4 |
| C-C | [CH3] (methyl radical) + CC(N)CCN[C]=O | 88.8 |
| C-H | C[C](N)CCNC(C)=O + [H] (hydrogen atom) | 90.7 |
| C-H | CC(=O)N[CH]CC(C)N + [H] (hydrogen atom) | 92.0 |
| C-N | CC([NH])=O + [CH2]CC(C)N | 97.6 |
| C-H | [CH2]C(=O)NCCC(C)N + [H] (hydrogen atom) | 98.5 |
| C-N | C[C]=O (acetyl radical) + CC(N)CC[NH] | 98.7 |
| C-H | CC(=O)NC[CH]C(C)N + [H] (hydrogen atom) | 100.4 |
| N-H | CC(=O)NCCC(C)[NH] + [H] (hydrogen atom) | 101.1 |
| C-H | [CH2]C(N)CCNC(C)=O + [H] (hydrogen atom) | 102.2 |
| N-H | CC(=O)[N]CCC(C)N + [H] (hydrogen atom) | 107.6 |

CC(=O)NCCC(C)N(C)C:

| bond | radicals formed | bond dissociation enthalpy (kcal/mol) |
| --- | --- | --- |
| C-N | C[N]C(C)CCNC(C)=O + [CH3] (methyl radical) | 77.1 |
| C-N | C[CH]CCNC(C)=O + C[N]C | 79.3 |
| C-C | CC(=O)NCC[CH]N(C)C + [CH3] (methyl radical) | 81.5 |
| C-C | [CH2]CNC(C)=O + C[CH]N(C)C | 83.2 |
| C-C | [CH2]NC(C)=O + [CH2]C(C)N(C)C | 85.3 |
| C-C | [CH3] (methyl radical) + CC(CCN[C]=O)N(C)C | 87.7 |
| C-H | CC(=O)N[CH]CC(C)N(C)C + [H] (hydrogen atom) | 91.4 |
| C-H | C[C](CCNC(C)=O)N(C)C + [H] (hydrogen atom) | 92.2 |
| C-H | [CH2]N(C)C(C)CCNC(C)=O + [H] (hydrogen atom) | 92.7 |
| C-N | C[C]=O (acetyl radical) + CC(CC[NH])N(C)C | 97.7 |
| C-N | CC([NH])=O + [CH2]CC(C)N(C)C | 97.8 |
| C-H | [CH2]C(=O)NCCC(C)N(C)C + [H] (hydrogen atom) | 98.5 |
| C-H | CC(=O)NC[CH]C(C)N(C)C + [H] (hydrogen atom) | 99.1 |
| C-H | [CH2]C(CCNC(C)=O)N(C)C + [H] (hydrogen atom) | 101.8 |
| N-H | CC(=O)[N]CCC(C)N(C)C + [H] (hydrogen atom) | 107.0 |